Reaction thermochemistry (computed, isolated molecules, 298.15 K, from a machine-learned potential, ±0.6 kcal/mol)

reaction                                          heat of reaction (kcal/mol)  Gibbs energy of reaction (kcal/mol)
NC(=O)NCC(=O)O + ClCl -> NC(=O)NC(Cl)C(=O)O + Cl  -27.1                        -26.8
NC(=O)NCC(=O)O -> CNC(N)=O + O=C=O                -5.5                         -16.2